Reaction energies, computed (isolated molecules, 298.15 K, ±2 to 5 kJ/mol)

| reaction | reaction enthalpy (kJ/mol) | ΔG (kJ/mol) |
| --- | --- | --- |
| FC(F)C1CC2OCCCC2CN1 + ClCl (chlorine) ⇌ FC(F)C1CC2OC(Cl)CCC2CN1 + Cl (hydrogen chloride) | -139.4 | -136.6 |
| FC(F)C1CC2OCCCC2CN1 + C (methane) ⇌ CC1CC2OCCCC2CN1 + FCF | 35.9 | 28.6 |
| FC(F)C1CC2OCCCC2CN1 + ClCl (chlorine) ⇌ FC(F)C1(Cl)CC2OCCCC2CN1 + Cl (hydrogen chloride) | -116.2 | -112.9 |
| C=CC=CC1CO1 + O (water) ⇌ C=CC(O)CC1CO1 | -25.4 | 24.5 |
| C=CC=CC1CO1 + C=C (ethylene) ⇌ C1=CC(C2CO2)CCC1 | -162.5 | -103.8 |
| C=CC=CC1CO1 + Br (hydrogen bromide) ⇌ BrCCC=CC1CO1 | -51.3 | -6.9 |
| C=CC=CC1CO1 + [H][H] (hydrogen) ⇌ CCC=CC1CO1 | -106.4 | -71.5 |
| C=CC=CC1CO1 + C (methane) ⇌ C=CC=C (1,3-butadiene) + CC1CO1 (methyloxirane) | 21.8 | 16.3 |
| C=CC=CC1CO1 + O (water) ⇌ OCCC=CC1CO1 | -19.8 | 26.2 |
| C=CC=CC1CO1 + C (methane) ⇌ C=CC (propene) + C=CC1CO1 (vinyloxirane) | 36.4 | 28.4 |
| C=CC=CC1CO1 + O (water) ⇌ C=CC=CC(O)CO | -90.4 | -46.6 |
| O=[N+]([O-])CN=CCCl + ClCl (chlorine) ⇌ O=[N+]([O-])C(Cl)N=CCCl + Cl (hydrogen chloride) | -112.1 | -108.9 |
| O=[N+]([O-])CN=CCCl + O (water) ⇌ O=[N+]([O-])CN=CCO + Cl (hydrogen chloride) | 7.8 | 11.7 |
| O=[N+]([O-])CN=CCCl + C (methane) ⇌ C=NC[N+](=O)[O-] + CCCl (chloroethane) | 24.5 | 16.0 |
| O=[N+]([O-])CN=CCCl + C (methane) ⇌ CC=NC[N+](=O)[O-] + CCl (chloromethane) | 3.4 | -2.5 |
| O=[N+]([O-])CN=CCCl + ClCl (chlorine) ⇌ O=[N+]([O-])CN=CC(Cl)Cl + Cl (hydrogen chloride) | -105.3 | -102.2 |
| O=[N+]([O-])CN=CCCl + 3 [H][H] (hydrogen) ⇌ NCN=CCCl + 2 O (water) | -456.4 | -441.8 |
| O=[N+]([O-])CN=CCCl + [H][H] (hydrogen) ⇌ O=[N+]([O-])CNCCCl | -122.4 | -83.5 |
| O=C(C=Cc1cccs1)OCC(F)(F)F + ClCl (chlorine) ⇌ O=C(C=Cc1cccs1)OC(Cl)C(F)(F)F + Cl (hydrogen chloride) | -108.0 | -104.2 |
| O=C(C=Cc1cccs1)OCC(F)(F)F + [H][H] (hydrogen) ⇌ O=C(CCc1cccs1)OCC(F)(F)F | -100.0 | -62.6 |
| O=C(C=Cc1cccs1)OCC(F)(F)F + BrBr (bromine) ⇌ O=C(OCC(F)(F)F)C(Br)C(Br)c1cccs1 | -75.4 | -25.3 |
| O=C(C=Cc1cccs1)OCC(F)(F)F + Br (hydrogen bromide) ⇌ O=C(OCC(F)(F)F)C(Br)Cc1cccs1 | -34.5 | 12.1 |
| O=C(C=Cc1cccs1)OCC(F)(F)F + Cl (hydrogen chloride) ⇌ O=C(OCC(F)(F)F)C(Cl)Cc1cccs1 | -25.0 | 21.6 |
| O=C(C=Cc1cccs1)OCC(F)(F)F + O (water) ⇌ O=C(O)C=Cc1cccs1 + OCC(F)(F)F | 8.7 | 0.5 |
| O=C(C=Cc1cccs1)OCC(F)(F)F + ClCl (chlorine) ⇌ O=C(C=Cc1cc(Cl)cs1)OCC(F)(F)F + Cl (hydrogen chloride) | -112.7 | -109.6 |
| O=C(C=Cc1cccs1)OCC(F)(F)F + C=CC=C (1,3-butadiene) ⇌ O=C(OCC(F)(F)F)C1CC=CCC1c1cccs1 | -150.3 | -86.3 |
| CC(=O)Oc1cccc(Br)n1 + ClCl (chlorine) ⇌ CC(=O)Oc1cc(Cl)cc(Br)n1 + Cl (hydrogen chloride) | -117.6 | -115.5 |
| CC(=O)Oc1cccc(Br)n1 + O[N+](=O)[O-] (nitric acid) ⇌ CC(=O)Oc1cc([N+](=O)[O-])cc(Br)n1 + O (water) | -108.3 | -102.4 |
| CC(=O)Oc1cccc(Br)n1 + O (water) ⇌ CC(=O)O (acetic acid) + Oc1cccc(Br)n1 | -32.1 | -36.4 |
| CC(=O)Oc1cccc(Br)n1 + Cl (hydrogen chloride) ⇌ CC(=O)Oc1cccc(Cl)n1 + Br (hydrogen bromide) | 2.2 | 2.1 |
| CC(=O)Oc1cccc(Br)n1 + ClCl (chlorine) ⇌ O=C(CCl)Oc1cccc(Br)n1 + Cl (hydrogen chloride) | -94.0 | -90.0 |
| CC(=O)Oc1cccc(Br)n1 + O[N+](=O)[O-] (nitric acid) ⇌ CC(=O)Oc1ccc([N+](=O)[O-])c(Br)n1 + O (water) | -89.0 | -82.7 |
| CC(=O)Oc1cccc(Br)n1 + ClCl (chlorine) ⇌ CC(=O)Oc1nc(Br)ccc1Cl + Cl (hydrogen chloride) | -113.1 | -110.4 |
| c1csc(C2CC2)n1 + O[N+](=O)[O-] (nitric acid) ⇌ O=[N+]([O-])c1csc(C2CC2)n1 + O (water) | -113.7 | -108.4 |
| c1csc(C2CC2)n1 + [H][H] (hydrogen) ⇌ CCCc1nccs1 | -146.2 | -113.7 |
| c1csc(C2CC2)n1 + ClCl (chlorine) ⇌ ClC1(c2nccs2)CC1 + Cl (hydrogen chloride) | -116.7 | -112.9 |
| c1csc(C2CC2)n1 + [H][H] (hydrogen) ⇌ CC(C)c1nccs1 | -152.0 | -119.0 |
| c1csc(C2CC2)n1 + O[N+](=O)[O-] (nitric acid) ⇌ O=[N+]([O-])c1cnc(C2CC2)s1 + O (water) | -104.4 | -98.7 |
| c1csc(C2CC2)n1 + ClCl (chlorine) ⇌ Clc1csc(C2CC2)n1 + Cl (hydrogen chloride) | -117.5 | -115.6 |
| c1csc(C2CC2)n1 + ClCl (chlorine) ⇌ ClC1CC1c1nccs1 + Cl (hydrogen chloride) | -117.0 | -114.9 |
| c1csc(C2CC2)n1 + ClCl (chlorine) ⇌ Clc1cnc(C2CC2)s1 + Cl (hydrogen chloride) | -101.7 | -99.9 |
| O=C(Nc1cnncn1)Nc1cccc2cnccc12 + O[N+](=O)[O-] (nitric acid) ⇌ O=C(Nc1cnncn1)Nc1c([N+](=O)[O-])ccc2cnccc12 + O (water) | -103.9 | -96.2 |
| O=C(Nc1cnncn1)Nc1cccc2cnccc12 + O (water) ⇌ Nc1cnncn1 + O=C(O)Nc1cccc2cnccc12 | 4.7 | -6.2 |
| O=C(Nc1cnncn1)Nc1cccc2cnccc12 + ClCl (chlorine) ⇌ O=C(Nc1cnncn1)Nc1c(Cl)ccc2cnccc12 + Cl (hydrogen chloride) | -108.8 | -106.0 |
| O=C(Nc1cnncn1)Nc1cccc2cnccc12 + O (water) ⇌ Nc1cccc2cnccc12 + O=C(O)Nc1cnncn1 | 14.2 | 3.8 |
| O=C(Nc1cnncn1)Nc1cccc2cnccc12 + O[N+](=O)[O-] (nitric acid) ⇌ O=C(Nc1cnnc([N+](=O)[O-])n1)Nc1cccc2cnccc12 + O (water) | -95.4 | -88.0 |
| O=C(Nc1cnncn1)Nc1cccc2cnccc12 + ClCl (chlorine) ⇌ O=C(Nc1cnncn1)Nc1cc(Cl)cc2cnccc12 + Cl (hydrogen chloride) | -120.5 | -118.2 |
| O=CC1CC(C=O)C(=O)O1 + [H][H] (hydrogen) ⇌ O=CC1CC(CO)OC1=O | -94.0 | -55.7 |
| O=CC1CC(C=O)C(=O)O1 + OO (hydrogen peroxide) ⇌ O=CC1CC(C(=O)O)C(=O)O1 + O (water) | -365.9 | -357.3 |
| O=CC1CC(C=O)C(=O)O1 + C#N (hydrogen cyanide) ⇌ N#CC(O)C1CC(C=O)C(=O)O1 | -66.3 | -17.7 |
| O=CC1CC(C=O)C(=O)O1 + ClCl (chlorine) ⇌ O=CC1OC(=O)C(C=O)C1Cl + Cl (hydrogen chloride) | -110.0 | -106.3 |
| O=CC1CC(C=O)C(=O)O1 + O (water) ⇌ O=CC1CC(C(O)O)OC1=O | -52.6 | -1.4 |
| O=CC1CC(C=O)C(=O)O1 + CN (methylamine) ⇌ CN=CC1CC(C=O)OC1=O + O (water) | -28.0 | -22.5 |
| O=CC1CC(C=O)C(=O)O1 + OO (hydrogen peroxide) ⇌ O=CC1CC(C(=O)O)OC1=O + O (water) | -368.1 | -361.0 |
| O=CC1CC(C=O)C(=O)O1 + C#N (hydrogen cyanide) ⇌ N#CC(O)C1CC(C=O)OC1=O | -59.5 | -11.3 |